# Calculated geometry and vibrations (gas phase, Å, at the energy minimum)

## N#CCOc1ccccc1C(F)F, C9H7F2NO

Vibrational wavenumbers, cm⁻¹: 33, 56, 68, 124, 154, 188, 251, 262, 333, 353, 369, 440, 512, 539, 558, 572, 638, 664, 747, 767, 802, 857, 882, 915, 968, 1001, 1042, 1067, 1085, 1097, 1107, 1160, 1185, 1231, 1268, 1300, 1330, 1340, 1386, 1404, 1423, 1491, 1499, 1536, 1646, 1661, 2297, 3060, 3118, 3138, 3195, 3209, 3218, 3223
Zero-point energy: 381.4 kJ/mol
Entropy at 298.15 K (vibrations below 60 cm^-1 counted as 60): 446.1 J/(mol K)
Rotational constants (GHz): 1.143, 0.590, 0.433

20
N#CCOc1ccccc1C(F)F
O 1.1578 0.6956 -0.7947
C 1.9342 -0.0167 -1.7244
H 0.6854 2.4902 0.9209
H -2.3709 0.8758 1.9310
F -1.0715 2.8425 1.7780
C -1.2226 -1.8808 0.3402
C -0.1341 -1.3233 -0.3289
N 3.5951 -1.7045 -0.5823
C 2.8615 -0.9637 -1.0809
H 0.4969 -1.9579 -0.9320
H -2.8720 -1.5423 1.6678
H 2.5152 0.7272 -2.2622
F -0.7432 2.9479 -0.3766
C -2.0339 -1.1015 1.1494
H -1.4219 -2.9365 0.2262
C 0.1261 0.0320 -0.1822
H 1.3083 -0.5559 -2.4371
C -0.6831 0.8281 0.6341
C -1.7567 0.2545 1.2970
C -0.3706 2.2892 0.7565

## CS[C@@H](CC=O)CCC#N, C7H11NOS

Vibrational wavenumbers, cm⁻¹: 37, 59, 71, 100, 136, 163, 172, 204, 219, 251, 302, 368, 400, 412, 582, 627, 696, 735, 754, 830, 877, 922, 988, 989, 996, 1021, 1064, 1107, 1116, 1196, 1215, 1248, 1302, 1321, 1358, 1371, 1384, 1398, 1420, 1450, 1475, 1475, 1488, 1500, 1782, 2294, 2938, 3006, 3036, 3051, 3060, 3068, 3076, 3090, 3120, 3145, 3159
Zero-point energy: 446.3 kJ/mol
Entropy at 298.15 K (vibrations below 60 cm^-1 counted as 60): 456.1 J/(mol K)
Rotational constants (GHz): 1.491, 0.751, 0.706

21
CS[C@@H](CC=O)CCC#N
O -1.4279 -2.3799 0.9327
H -0.7976 -0.2417 -0.3355
C 0.9619 -1.8677 -1.2731
S 1.4436 -0.8589 0.1439
H 0.1398 -2.5223 -0.9987
H 0.6841 -1.2422 -2.1181
N -1.0081 1.3158 -2.9392
C -0.6669 -0.2739 1.8003
C 0.6606 2.0185 -1.0471
H -1.4978 -2.0061 2.9012
C 0.1465 1.5803 0.3238
C -0.2639 1.6441 -2.1172
C -1.2333 -1.6654 1.8851
H 0.8771 1.8912 1.0732
H 0.0881 -0.1625 2.5830
H 1.8346 -2.4601 -1.5382
H 0.8034 3.0976 -1.0754
H -0.7872 2.1026 0.5439
H -1.4825 0.4097 2.0679
H 1.6206 1.5439 -1.2483
C -0.0952 0.0772 0.4359